**Computed electron affinities of radicals (isolated molecules, 298.15 K, machine-learned potential, ±2 kJ/mol)**

radical: anion, electron affinity (kJ/mol)
NC1=C(B(O)O)C=N[N]1: Nc1[n-]ncc1B(O)O, 220.3
NC(O)n1nnc([O])n1: NC(O)n1nnc([O-])n1, 307.4
Nc1[nH]ncc1B([O])O: Nc1[nH]ncc1B([O-])O, 320.9
[NH]S(=O)(=O)c1ncc(N(Cc2cncnc2)C(F)(F)F)s1: [NH-]S(=O)(=O)c1ncc(N(Cc2cncnc2)C(F)(F)F)s1, 387.0